Geometry and vibrations (calculated, gas phase, Å, at the energy minimum)

CC(C)N(CO[C@@H]1C[C@H]2CCC[C@]2(C(C)C)O1)c1nnc[nH]1, C16H28N4O2

Vibrational wavenumbers, cm⁻¹: 26, 31, 53, 79, 82, 96, 100, 120, 154, 161, 171, 190, 214, 233, 238, 256, 259, 295, 304, 307, 325, 349, 365, 370, 390, 417, 443, 465, 477, 503, 538, 561, 582, 609, 643, 677, 708, 714, 734, 753, 758, 775, 820, 852, 864, 870, 892, 916, 930, 933, 934, 947, 959, 969, 974, 976, 991, 1008, 1017, 1023, 1028, 1036, 1071, 1081, 1099, 1112, 1130, 1146, 1153, 1162, 1166, 1177, 1191, 1206, 1212, 1219, 1226, 1249, 1254, 1264, 1270, 1299, 1302, 1322, 1334, 1337, 1346, 1363, 1367, 1385, 1390, 1394, 1400, 1405, 1406, 1421, 1424, 1433, 1446, 1452, 1466, 1490, 1492, 1494, 1497, 1500, 1506, 1507, 1513, 1514, 1517, 1525, 1527, 1530, 1552, 1628, 2997, 3033, 3033, 3036, 3039, 3041, 3056, 3062, 3067, 3070, 3074, 3088, 3102, 3104, 3106, 3107, 3113, 3116, 3121, 3122, 3123, 3127, 3128, 3131, 3135, 3168, 3270, 3472
Zero-point energy: 12.050 eV
Entropy at 298.15 K (vibrations below 60 cm^-1 counted as 60): 624.9 J/(mol K)
Rotational constants (GHz): 0.484, 0.191, 0.156

50
CC(C)N(CO[C@@H]1C[C@H]2CCC[C@]2(C(C)C)O1)c1nnc[nH]1 C16H28N4O2
C 1.1393 0.2713 1.7437
H 3.0281 -1.9709 1.4174
H -2.2387 -2.5793 -2.1696
C 3.0547 1.3670 0.5473
H 0.4007 1.4205 -1.0718
C 2.6508 0.1850 1.4311
N 0.1045 1.5887 -2.0273
H 3.1709 0.2925 2.3870
C 1.2382 0.4802 4.1299
H -0.5471 -0.5207 2.6478
H 2.6382 -1.2850 -0.1687
C 3.1492 -1.0994 0.7772
H 2.1622 -1.4594 3.6226
H 1.0471 -2.4579 0.9559
C 0.7267 2.3164 -3.0043
H -2.2029 -0.7786 -3.8732
C -2.7317 -0.6167 -2.9355
N 0.1387 2.1561 -4.1526
H -3.1776 0.2317 -0.5467
H 2.6852 1.2218 -0.4680
H 2.2154 0.7297 4.5393
H 0.1222 -1.1137 -0.8311
H -3.6380 1.2011 -3.6587
O 0.4114 0.4053 0.5125
H -4.5142 0.4511 -2.3070
H 0.6245 -1.6208 4.4658
C 0.9395 1.3161 2.8416
H -3.6396 -1.8456 -1.3907
H 0.5044 0.7053 4.9013
H -4.6145 -0.2484 -3.9191
H 4.2120 -0.9988 0.5558
N -1.7610 0.0635 -2.0639
O -1.5975 -0.7233 0.1968
C -3.9480 0.2552 -3.2196
C -0.9129 0.9584 -2.6807
C 1.1658 -1.0310 3.7296
H 4.1403 1.4407 0.4949
C -3.1179 -1.9609 -2.3410
C -2.1001 0.2756 -0.6870
C -0.2077 -0.8562 0.1774
N -0.9271 1.2851 -3.9502
C 0.1854 -1.8744 1.2603
H 1.5810 2.9430 -2.8199
H -0.6531 -2.5425 1.4376
H -3.7846 -2.4816 -3.0271
C 0.4472 -0.9123 2.4018
H 2.6703 2.3168 0.9165
H 1.5938 2.1814 2.7606
H -0.0925 1.6646 2.8294
H -1.7404 1.2530 -0.3674

CC(C)N(C[P@@](C)S[C@H]1CCCCN1)C(=O)c1ccccc1, C17H27N2OPS

Vibrational wavenumbers, cm⁻¹: 14, 28, 37, 41, 55, 62, 76, 79, 104, 110, 136, 157, 175, 206, 218, 226, 230, 236, 246, 258, 267, 283, 328, 332, 366, 373, 379, 401, 408, 451, 468, 477, 494, 531, 549, 586, 624, 624, 689, 704, 713, 738, 754, 778, 797, 807, 831, 855, 864, 870, 892, 897, 905, 924, 936, 941, 942, 955, 956, 977, 992, 1009, 1018, 1048, 1058, 1075, 1075, 1086, 1098, 1145, 1146, 1153, 1162, 1174, 1175, 1196, 1207, 1225, 1240, 1251, 1282, 1296, 1311, 1316, 1320, 1322, 1339, 1351, 1363, 1369, 1374, 1387, 1389, 1407, 1412, 1422, 1443, 1468, 1472, 1474, 1480, 1481, 1488, 1491, 1497, 1499, 1507, 1509, 1516, 1532, 1534, 1627, 1652, 1680, 2938, 2946, 3022, 3029, 3037, 3038, 3039, 3040, 3058, 3078, 3088, 3091, 3096, 3106, 3115, 3117, 3121, 3124, 3127, 3134, 3136, 3176, 3185, 3193, 3202, 3210, 3485
Zero-point energy: 11.458 eV
Entropy at 298.15 K (vibrations below 60 cm^-1 counted as 60): 680.5 J/(mol K)
Rotational constants (GHz): 0.350, 0.142, 0.113

49
CC(C)N(C[P@@](C)S[C@H]1CCCCN1)C(=O)c1ccccc1 C17H27N2OPS
O -1.0149 -0.4598 -0.3333
C -0.4027 -1.3531 0.2456
H 1.5326 -3.3275 -1.4145
H -3.3246 -5.1596 2.6298
H 3.3499 -3.2128 1.8698
C -0.9742 -2.7470 2.2681
H -3.6587 -4.6374 0.2351
H 3.0827 2.3847 2.1014
H -2.1079 5.2879 -0.9311
H 1.0667 -3.2816 1.0035
C 2.8396 -2.2825 1.6238
H -2.0149 3.8002 -3.5930
C -1.6358 5.0682 -1.8931
H -0.5625 3.4595 0.1035
H -3.4647 4.2250 -2.6807
C -0.1492 3.3204 -0.9070
C -2.7182 -4.4038 2.1512
H -2.7661 2.7814 -0.8241
C -1.1593 -2.4542 0.9178
C 3.0254 1.4644 1.5234
H 2.4125 -1.8698 2.5372
H -2.2978 -2.8658 -0.8450
C 1.7549 -2.5493 0.5915
H 3.8223 1.4615 0.7790
H -0.2298 -2.2044 2.8362
C 2.3282 -3.1231 -0.6993
H -1.6637 5.9876 -2.4792
C -2.9067 -4.1099 0.8045
S 1.5976 2.8492 -0.6783
C -1.7582 -3.7146 2.8848
H 0.3246 4.5167 -2.6080
H 3.1647 0.6219 2.2009
H -0.7978 1.4122 -1.1945
H 2.8504 -4.0555 -0.4880
H 2.6667 -0.3926 -0.3967
H 1.1777 0.0127 -1.2639
C -2.1395 -3.1267 0.1921
C -0.1886 4.6468 -1.6523
N 0.9569 -1.3450 0.3278
H 0.3474 5.4038 -1.0792
C -2.4116 3.9550 -2.5875
C -2.2767 2.6608 -1.8035
N -0.8638 2.3109 -1.6625
H 3.5873 -1.5848 1.2467
H -2.7726 1.8390 -2.3178
P 1.3522 1.3442 0.7659
H -1.6232 -3.9268 3.9361
H 3.0388 -2.4387 -1.1620
C 1.6044 -0.1878 -0.2810

CC(C)N(N)[C@@H]1C[C@@H](Cl)N[C@H]1C(F)(F)F, C8H15ClF3N3

Vibrational wavenumbers, cm⁻¹: 40, 52, 55, 74, 91, 137, 158, 200, 218, 234, 261, 290, 318, 340, 354, 366, 380, 409, 422, 475, 489, 527, 544, 573, 593, 615, 656, 707, 805, 813, 864, 911, 920, 934, 968, 974, 980, 1027, 1046, 1076, 1125, 1144, 1159, 1177, 1186, 1204, 1210, 1220, 1251, 1278, 1296, 1300, 1308, 1325, 1356, 1370, 1372, 1382, 1407, 1410, 1421, 1427, 1482, 1483, 1493, 1504, 1511, 1528, 1672, 2909, 3042, 3045, 3066, 3088, 3119, 3122, 3125, 3128, 3132, 3144, 3148, 3412, 3570, 3616
Zero-point energy: 6.668 eV
Entropy at 298.15 K (vibrations below 60 cm^-1 counted as 60): 523.0 J/(mol K)
Rotational constants (GHz): 0.659, 0.416, 0.332

30
CC(C)N(N)[C@@H]1C[C@@H](Cl)N[C@H]1C(F)(F)F C8H15ClF3N3
N 0.2504 -0.2064 -2.0237
H -2.2308 -0.1817 -2.8690
H -3.4308 0.8459 0.4099
H -2.8891 -1.2123 -1.5919
H -2.5119 -0.5794 0.9022
H 0.3670 2.2336 0.6277
H 3.4434 -0.4047 1.3721
Cl 1.7621 1.4883 2.9115
C 1.4165 -2.0361 1.3553
F 1.0305 -1.6582 2.5751
N -0.4732 -0.3200 -0.8000
H -3.5957 0.3781 -1.9157
N 2.7177 -0.0062 0.7997
C -2.6637 -0.1830 -1.8709
H -0.1648 -0.0511 1.2207
F 2.5608 -2.7272 1.5062
F 0.4976 -2.8828 0.8863
C 1.0296 1.4537 0.2647
C 1.6264 -0.8805 0.3981
H 1.3601 1.6885 -0.7481
H -1.5266 1.4785 -1.1273
H -0.1097 -0.9044 -2.6587
C 0.4051 0.0482 0.3009
C -2.4271 0.4390 0.5222
C -1.7360 0.4344 -0.8345
H -1.9083 1.0459 1.2614
H 1.8294 -1.3267 -0.5751
H 3.0262 2.0388 1.0180
H 0.0869 0.7043 -2.4498
C 2.2580 1.2835 1.1329

CC(C)N(N)[C@@H]1C[C@H](Cl)N[C@@H]1C(F)(F)F, C8H15ClF3N3

Vibrational wavenumbers, cm⁻¹: 55, 60, 74, 89, 102, 129, 181, 210, 223, 238, 250, 274, 306, 320, 344, 354, 361, 382, 437, 458, 493, 539, 551, 570, 620, 632, 653, 745, 793, 827, 852, 884, 921, 930, 946, 955, 971, 1031, 1069, 1099, 1109, 1156, 1164, 1174, 1174, 1196, 1217, 1233, 1245, 1276, 1289, 1301, 1317, 1329, 1349, 1356, 1376, 1389, 1403, 1407, 1418, 1423, 1468, 1488, 1500, 1502, 1509, 1522, 1666, 2951, 3037, 3046, 3076, 3084, 3089, 3109, 3122, 3122, 3127, 3139, 3147, 3414, 3577, 3606
Zero-point energy: 6.666 eV
Entropy at 298.15 K (vibrations below 60 cm^-1 counted as 60): 519.0 J/(mol K)
Rotational constants (GHz): 0.841, 0.393, 0.323

30
CC(C)N(N)[C@@H]1C[C@H](Cl)N[C@@H]1C(F)(F)F C8H15ClF3N3
H -2.9545 1.1947 1.4644
F 0.5132 2.4734 -0.6929
H -1.2251 -1.6728 1.4904
H 1.7011 -0.5300 1.6252
C 1.2022 0.2340 -1.0753
H 0.6745 0.3837 -2.0177
H -3.4333 -0.2170 -1.3148
C 1.5542 1.6416 -0.5888
H -2.1498 -1.4049 -1.1483
H -3.2024 -1.0342 0.2283
H 3.1099 -0.2192 -1.8305
H 3.0365 -2.3239 -0.3220
H -0.0258 -1.4504 -0.6934
N -1.1425 -0.6897 1.7423
F 2.5274 2.1438 -1.3699
N 2.3540 -0.6114 -1.2924
H -3.3338 1.9856 -0.0722
C 1.4968 -1.2164 0.8070
Cl 4.2028 -0.6187 0.7196
H 1.2371 -2.1871 1.2208
C -2.5260 1.6031 0.5511
C -1.7567 0.5219 -0.1850
H -0.4926 -0.6180 2.5117
H -1.3063 0.9668 -1.0723
N -0.6283 0.0773 0.6565
C 0.3968 -0.6330 -0.0891
H -1.8631 2.4248 0.8137
C 2.7233 -1.3091 -0.1027
C -2.6831 -0.6078 -0.6287
F 1.9936 1.6930 0.6648

CC(C)N(N)[C@@H]1C[C@H](Cl)N[C@H]1C(F)(F)F, C8H15ClF3N3

Vibrational wavenumbers, cm⁻¹: 30, 48, 57, 80, 88, 121, 152, 200, 224, 233, 274, 289, 305, 324, 349, 377, 382, 415, 426, 483, 488, 523, 571, 586, 610, 633, 713, 729, 790, 844, 865, 902, 916, 932, 963, 969, 988, 1015, 1049, 1070, 1129, 1144, 1153, 1179, 1187, 1200, 1213, 1220, 1250, 1269, 1290, 1307, 1310, 1324, 1352, 1368, 1370, 1382, 1406, 1413, 1421, 1444, 1469, 1487, 1492, 1504, 1510, 1528, 1672, 2915, 3041, 3044, 3067, 3073, 3120, 3122, 3126, 3128, 3132, 3141, 3151, 3402, 3578, 3583
Zero-point energy: 6.672 eV
Entropy at 298.15 K (vibrations below 60 cm^-1 counted as 60): 523.2 J/(mol K)
Rotational constants (GHz): 0.550, 0.470, 0.312

30
CC(C)N(N)[C@@H]1C[C@H](Cl)N[C@H]1C(F)(F)F C8H15ClF3N3
F 0.6305 -3.2392 0.5080
H 0.3868 1.0340 -1.8791
H 0.4321 -1.1784 -3.5617
N -0.4059 -2.0732 -1.8818
C 0.6293 -0.0085 -1.6927
C -0.7726 -1.6349 -0.5450
H 1.7028 -0.1341 -1.8292
C 1.8846 1.0166 1.5051
H -2.1546 1.3712 0.7663
H 2.4726 0.5457 0.7198
H 0.6354 3.2186 2.3972
H 2.4856 1.8224 1.9233
H -0.9728 2.9369 1.7515
H -0.3012 1.8218 2.9502
F -1.3881 -3.8220 0.0365
H -1.0624 -2.7092 -2.3100
H -1.3557 1.8195 -0.5930
F -1.0089 -2.4402 1.6502
H 0.7706 2.2260 0.1232
C -0.6236 -2.7869 0.4211
H 1.0700 -0.8894 0.2328
C 0.2024 -0.4804 -0.2750
N -1.5615 1.0336 0.0229
H -1.7995 -1.2708 -0.4694
Cl -1.6193 -0.0832 -3.3046
N -0.3727 0.5202 0.6126
C 0.5662 1.5851 0.9984
C -0.0631 2.4433 2.0867
H 1.6998 0.2843 2.2916
C -0.1069 -0.9288 -2.6560

CC(C)N(N)[C@@H]1C[C@H](S(N)(=O)=O)[C@@H](Nc2nccs2)C[C@H]1F, C12H22FN5O2S2

Vibrational wavenumbers, cm⁻¹: 27, 40, 42, 55, 85, 107, 113, 126, 132, 167, 185, 192, 206, 222, 234, 248, 251, 266, 273, 289, 299, 314, 320, 337, 371, 386, 412, 430, 435, 460, 487, 507, 516, 520, 528, 561, 580, 596, 606, 625, 632, 693, 701, 762, 776, 791, 829, 840, 881, 892, 894, 918, 920, 930, 955, 962, 985, 1040, 1059, 1066, 1079, 1088, 1109, 1113, 1117, 1127, 1150, 1152, 1171, 1173, 1189, 1193, 1219, 1228, 1238, 1255, 1281, 1289, 1308, 1310, 1329, 1340, 1346, 1356, 1367, 1371, 1380, 1389, 1399, 1404, 1411, 1421, 1426, 1491, 1497, 1499, 1512, 1513, 1518, 1522, 1559, 1566, 1590, 1669, 2943, 3030, 3032, 3036, 3039, 3051, 3057, 3089, 3098, 3106, 3112, 3124, 3126, 3135, 3162, 3228, 3272, 3402, 3445, 3577, 3608, 3622
Zero-point energy: 9.859 eV
Entropy at 298.15 K (vibrations below 60 cm^-1 counted as 60): 646.5 J/(mol K)
Rotational constants (GHz): 0.496, 0.128, 0.112

44
CC(C)N(N)[C@@H]1C[C@H](S(N)(=O)=O)[C@@H](Nc2nccs2)C[C@H]1F C12H22FN5O2S2
N 1.7320 -2.0047 0.4752
C -4.5151 4.5167 -0.1253
C -1.0872 -0.2322 -1.4194
C 1.7191 -3.3847 -0.0459
C 0.2340 1.4262 -0.1521
C 2.2384 -4.3293 1.0275
C 2.4761 -3.5837 -1.3583
H 3.3283 -1.9004 1.6530
H 0.7911 1.7283 -1.0456
C 1.0591 -0.9807 -0.3317
C -1.1916 1.0167 -0.5510
H -2.0879 -0.5697 -1.6841
C 0.9264 0.2657 0.5488
H -0.5729 0.0231 -2.3508
H -1.6716 2.6661 1.8950
O -0.2532 3.9608 0.0850
H -1.4761 2.4302 -2.0690
H 3.7087 -1.8679 0.0606
O 1.6066 3.0241 1.4204
C -2.8447 2.8364 -0.6570
C -0.3353 -1.3815 -0.7777
S -3.5948 4.1343 -1.5344
H 2.0770 -5.3620 0.7209
H 1.7189 -4.1598 1.9695
H 2.3238 -4.6022 -1.7137
H 2.1250 -2.9065 -2.1335
N 3.0486 -1.5309 0.7559
H 3.5519 -3.4511 -1.2311
H -5.2092 5.3377 -0.1140
H -0.3489 2.8500 2.9733
C -4.2031 3.6543 0.8694
H -0.8850 -1.7919 0.0735
S 0.2962 2.8939 0.8659
H 1.6388 -0.7303 -1.2350
N -3.2485 2.6989 0.5762
H -4.6364 3.6710 1.8567
N -0.6906 2.4786 2.0994
H -1.7568 0.7938 0.3545
H 0.6738 -3.6281 -0.2180
N -1.9505 2.0148 -1.2840
H 3.3086 -4.2012 1.1914
H 0.3536 -0.0045 1.4392
H 1.9166 0.5632 0.8763
F -0.2934 -2.3816 -1.7559